## Conformers (calculated, gas phase, atoms numbered as in the SMILES, hydrogens last, ±0.4 kJ/mol)

### C=C[C@@H]1C[C@H](C)CCC1=O

| conformer | shape | energy above the lowest (kJ/mol) |
| --- | --- | --- |
| 1 | C1-C2-C3-C4 -109° | 0.0 |
| 2 | C1-C2-C3-C4 -5° | 1.6 |
| 3 | C1-C2-C3-C4 -4° | 16.6 |
| 4 | C1-C2-C3-C4 -111° | 17.6 |
| 5 | C1-C2-C3-C4 137° | 18.7 |

### C=C[C@@H]1C[C@H](C=O)CCC1=O

| conformer | shape | energy above the lowest (kJ/mol) |
| --- | --- | --- |
| 1 | C1-C2-C3-C4 -109°; C4-C5-C6-O7 -124° | 0.0 |
| 2 | C1-C2-C3-C4 -5°; C4-C5-C6-O7 -124° | 1.6 |
| 3 | C1-C2-C3-C4 -25°; C4-C5-C6-O7 -135° | 9.2 |
| 4 | C1-C2-C3-C4 115°; C4-C5-C6-O7 -1° | 11.2 |
| 5 | C1-C2-C3-C4 -4°; C4-C5-C6-O7 -124° | 12.6 |

### C=C[C@@H]1C[C@@H](CC)CCC1=O

| conformer | shape | energy above the lowest (kJ/mol) |
| --- | --- | --- |
| 1 | C1-C2-C3-C4 -4°; C4-C5-C6-C7 -65° | 0.0 |
| 2 | C1-C2-C3-C4 143°; C4-C5-C6-C7 -65° | 0.0 |
| 3 | C1-C2-C3-C4 142°; C4-C5-C6-C7 -175° | 0.1 |
| 4 | C1-C2-C3-C4 -126°; C4-C5-C6-C7 -174° | 0.1 |
| 5 | C1-C2-C3-C4 144°; C4-C5-C6-C7 61° | 3.6 |

### C=C[C@@H]1C[C@H](CC)CCC1=O

| conformer | shape | energy above the lowest (kJ/mol) |
| --- | --- | --- |
| 1 | C1-C2-C3-C4 -110°; C4-C5-C6-C7 64° | 0.0 |
| 2 | C1-C2-C3-C4 -110°; C4-C5-C6-C7 174° | 0.0 |
| 3 | C1-C2-C3-C4 -5°; C4-C5-C6-C7 174° | 1.6 |
| 4 | C1-C2-C3-C4 -5°; C4-C5-C6-C7 64° | 1.6 |
| 5 | C1-C2-C3-C4 -110°; C4-C5-C6-C7 -62° | 3.5 |

### C=C[C@@H]1C[C@H](CN)CCC1=O

| conformer | shape | energy above the lowest (kJ/mol) |
| --- | --- | --- |
| 1 | C1-C2-C3-C4 -109°; C4-C5-C6-N7 174°; C5-C6-N7-H21 172° | 0.0 |
| 2 | C1-C2-C3-C4 -109°; C4-C5-C6-N7 63°; C5-C6-N7-H21 -74° | 0.4 |
| 3 | C1-C2-C3-C4 -7°; C4-C5-C6-N7 63°; C5-C6-N7-H21 -172° | 1.5 |
| 4 | C1-C2-C3-C4 -6°; C4-C5-C6-N7 174°; C5-C6-N7-H21 -71° | 1.5 |
| 5 | C1-C2-C3-C4 -5°; C4-C5-C6-N7 63°; C5-C6-N7-H21 -62° | 3.0 |

### C=C[C@@H]1C[C@@H](Cc2ccccc2)CCC1=O

| conformer | shape | energy above the lowest (kJ/mol) |
| --- | --- | --- |
| 1 | C1-C2-C3-C4 -7°; C4-C5-C6-C7 -63°; C5-C6-C7-C8 107° | 0.0 |
| 2 | C1-C2-C3-C4 -5°; C4-C5-C6-C7 -176°; C5-C6-C7-C8 -108° | 2.3 |
| 3 | C1-C2-C3-C4 -108°; C4-C5-C6-C7 -60°; C5-C6-C7-C8 105° | 2.7 |
| 4 | C1-C2-C3-C4 -109°; C4-C5-C6-C7 -173°; C5-C6-C7-C8 -106° | 3.2 |
| 5 | C1-C2-C3-C4 143°; C4-C5-C6-C7 61°; C5-C6-C7-C8 89° | 5.3 |